Relaxed molecules: computed positions (bohr); atoms in the order of the SMILES, hydrogens last

C#CCC(=O)CN[N+](=O)[O-]

Positions:
C1 2.418 5.550 1.423
C2 1.406 3.668 2.208
C3 0.148 1.378 3.089
C4 -1.203 -0.044 0.995
O5 -3.206 -1.076 1.335
C6 0.106 -0.160 -1.562
N7 -0.898 -2.113 -3.178
N8 -0.639 -4.552 -2.216
O9 1.044 -4.895 -0.684
O10 -2.060 -6.129 -3.084
H11 3.317 7.218 0.760
H12 1.550 0.073 3.869
H13 -1.219 1.788 4.569
H14 2.129 -0.423 -1.325
H15 -0.164 1.638 -2.531
H16 -2.732 -1.922 -3.672

CO/C=C\OCC(C)C

Positions:
C1 0.736 -0.632 -5.688
O2 -0.977 1.247 -6.552
C3 -2.065 2.751 -4.791
C4 -2.249 2.492 -2.283
O5 -1.415 0.466 -0.914
C6 -0.815 1.089 1.627
C7 -0.044 -1.292 3.013
C8 2.330 -2.437 1.864
C9 0.334 -0.693 5.803
H10 1.577 -1.436 -7.377
H11 2.200 0.211 -4.510
H12 -0.233 -2.091 -4.613
H13 -2.958 4.377 -5.640
H14 -3.227 3.955 -1.238
H15 -2.466 1.953 2.530
H16 0.732 2.469 1.658
H17 -1.598 -2.639 2.820
H18 2.074 -2.833 -0.138
H19 3.921 -1.139 2.064
H20 2.826 -4.195 2.816
H21 -1.382 0.070 6.650
H22 1.839 0.694 6.053
H23 0.862 -2.387 6.847